## Reaction energies, computed (gas phase, 298.15 K, ±0.4 to 0.8 kcal/mol)

| reaction | reaction enthalpy (kcal/mol) |
| --- | --- |
| O=C(O)COC(=O)Cc1ccco1 + O (water) ⇌ O=CCOC(=O)Cc1ccco1 + OO (hydrogen peroxide) | 88.4 |
| O=C(O)Cc1ccco1 (2-carboxymethylfuran) + O=CCO ⇌ O=CCOC(=O)Cc1ccco1 + O (water) | -0.9 |
| O=CCOC(=O)C(Cl)c1ccco1 + Cl (hydrogen chloride) ⇌ O=CCOC(=O)Cc1ccco1 + ClCl (chlorine) | 24.3 |
| CC(=O)OCC=O + Cc1ccco1 (2-methylfuran) ⇌ O=CCOC(=O)Cc1ccco1 + C (methane) | 0.2 |
| O=CCOC(=O)Cc1ccc([N+](=O)[O-])o1 + O (water) ⇌ O=CCOC(=O)Cc1ccco1 + O[N+](=O)[O-] (nitric acid) | 26.1 |
| O=CCOC(=O)Cc1occc1Cl + Cl (hydrogen chloride) ⇌ O=CCOC(=O)Cc1ccco1 + ClCl (chlorine) | 26.8 |
| COC(O)COC(=O)Cc1ccco1 ⇌ O=CCOC(=O)Cc1ccco1 + CO (methanol) | 14.7 |
| O=CCOC(=O)Cc1cc(Cl)co1 + Cl (hydrogen chloride) ⇌ O=CCOC(=O)Cc1ccco1 + ClCl (chlorine) | 26.2 |
| CC (ethane) + NC1CC(=O)N(C=O)C1 ⇌ CC(=O)N1CC(N)CC1=O + C (methane) | -8.6 |
| CC(=O)N1C(=O)CC(N)C1Cl + Cl (hydrogen chloride) ⇌ CC(=O)N1CC(N)CC1=O + ClCl (chlorine) | 31.0 |
| CC(=O)N1CC(N)(Cl)CC1=O + Cl (hydrogen chloride) ⇌ CC(=O)N1CC(N)CC1=O + ClCl (chlorine) | 34.1 |
| CC(CCl)OO + Cl (hydrogen chloride) ⇌ CC(C)OO + ClCl (chlorine) | 27.9 |
| CC(C)O (2-propanol) + CS(C)=O (dimethyl sulfoxide) ⇌ CC(C)OO + CSC (dimethyl sulfide) | 44.9 |
| CC(C)O (2-propanol) + O (water) ⇌ CC(C)OO + [H][H] (hydrogen) | 75.4 |
| CC(C)(Cl)OO + Cl (hydrogen chloride) ⇌ CC(C)OO + ClCl (chlorine) | 35.1 |
| CC(C)=O (acetone) + O (water) ⇌ CC(C)OO | 62.1 |
| CC (ethane) + CCOO ⇌ CC(C)OO + C (methane) | -6.6 |
| C#CC1CC(P(C)(C)=O)OC1Cl + Cl (hydrogen chloride) ⇌ C#CC1COC(P(C)(C)=O)C1 + ClCl (chlorine) | 33.8 |
| C#C (acetylene) + CC1COC(P(C)(C)=O)C1 ⇌ C#CC1COC(P(C)(C)=O)C1 + C (methane) | -5.9 |
| C=CC1COC(P(C)(C)=O)C1 ⇌ C#CC1COC(P(C)(C)=O)C1 + [H][H] (hydrogen) | 41.0 |
| C#CC1COC(Cl)(P(C)(C)=O)C1 + Cl (hydrogen chloride) ⇌ C#CC1COC(P(C)(C)=O)C1 + ClCl (chlorine) | 33.8 |